**Calculated reaction energies (gas phase, 298.15 K, from a machine-learned potential, ±1 kcal/mol)**

reaction: type; reaction enthalpy (kcal/mol)
CC(=O)NC1CCC(C)CC1Cc1ccccc1 + methane, C ⇌ ethane, CC + CC1CCC(NC=O)C(Cc2ccccc2)C1: exchange of groups with methane; 9.3
O=C(C=C(O)B(O)O)Cc1ccc([N+](=O)[O-])cc1 + nitric acid, O[N+](=O)[O-] ⇌ O=C(C=C(O)B(O)O)Cc1ccc([N+](=O)[O-])cc1[N+](=O)[O-] + water, O: nitration of the aromatic ring with nitric acid; -24.5